Isomers (calculated, isolated molecules, 298.15 K)

C9H15NOS (±0.01 eV)

isomer,enthalpy above the lowest of these (eV)
C1C[C@]23CCSC[C@H]2OC[C@@H]3N1,0.000
C1C[C@]23CCSC[C@@H]2OC[C@@H]3N1,0.017
C1C[C@]23CCSC[C@H]2OC[C@H]3N1,0.611
C1C[C@]23CCSC[C@@H]2OC[C@H]3N1,1.603

C15H18O (±0.03 eV)

isomer,enthalpy above the lowest of these (eV)
CC#C[C@@H]1CC[C@@H](Oc2ccccc2)CC1,0.000
C#CC[C@@H]1CC[C@H](Oc2ccccc2)CC1,0.135
CC#C[C@H]1CC[C@@H](c2ccc(OC)cc2)C1,0.361
C#CC[C@H]1CC[C@@H](c2ccc(OC)cc2)C1,0.498

C8H15NOSi (±0.009 eV)

isomer,enthalpy above the lowest of these (eV)
CC(=O)N[C@H]1C=CCC[C@H]1[SiH3],0.000
CC(=O)N[C@H]1C=CCC[C@@H]1[SiH3],0.007

C8H16ClNO2S (±0.02 eV)

isomer,enthalpy above the lowest of these (eV)
NS(=O)(=O)[C@H]1CCCCC[C@@H](Cl)C1,0.000
CN[C@H]1CC[C@H](S(C)(=O)=O)[C@@H](Cl)C1,0.287